Conformers (calculated, gas phase, atoms numbered as in the SMILES, hydrogens last, machine-learned potential, ±0.1 kcal/mol):

COC(=O)/C=C\C(=O)CB(O)O

conformer: shape, energy above the lowest (kcal/mol)
1: C1-O2-C3-O4 0°; O2-C3-C5-C6 178°; C5-C6-C7-O8 110°; C6-C7-C9-B10 137°; C7-C9-B10-O11 30°; hydrogen bond O11-H···O8 1.99 Å, 0.00
2: C1-O2-C3-O4 2°; O2-C3-C5-C6 -1°; C5-C6-C7-O8 106°; C6-C7-C9-B10 127°; C7-C9-B10-O11 -146°; hydrogen bond O12-H···O8 2.03 Å, 2.87
3: C1-O2-C3-O4 -2°; O2-C3-C5-C6 -147°; C5-C6-C7-O8 53°; C6-C7-C9-B10 83°; C7-C9-B10-O11 -175°; hydrogen bond O12-H···O4 1.82 Å, 3.64
4: C1-O2-C3-O4 0°; O2-C3-C5-C6 179°; C5-C6-C7-O8 109°; C6-C7-C9-B10 149°; C7-C9-B10-O11 -66°; hydrogen bond O11-H···O4 1.91 Å, 4.22
5: C1-O2-C3-O4 8°; O2-C3-C5-C6 52°; C5-C6-C7-O8 40°; C6-C7-C9-B10 84°; C7-C9-B10-O11 -179°, 5.18

COC(=O)/C=C/C(=O)CC#N

1: C1-O2-C3-O4 0°; O2-C3-C5-C6 -179°; C5-C6-C7-O8 -176°; C6-C7-C9-C10 61°, 0.00
2: C1-O2-C3-O4 0°; O2-C3-C5-C6 175°; C5-C6-C7-O8 -3°; C6-C7-C9-C10 -48°, 0.03
3: C1-O2-C3-O4 0°; O2-C3-C5-C6 -180°; C5-C6-C7-O8 0°; C6-C7-C9-C10 -180°, 0.35
4: C1-O2-C3-O4 -1°; O2-C3-C5-C6 -3°; C5-C6-C7-O8 -2°; C6-C7-C9-C10 -44°, 0.47
5: C1-O2-C3-O4 0°; O2-C3-C5-C6 -180°; C5-C6-C7-O8 180°; C6-C7-C9-C10 -180°, 0.73

COC(=O)/C=C/C(=O)CC(=O)OC

1: C1-O2-C3-O4 0°; O2-C3-C5-C6 -177°; C5-C6-C7-O8 -1°; C6-C7-C9-C10 65°; C7-C9-C10-O11 -6°, 0.00
2: C1-O2-C3-O4 0°; O2-C3-C5-C6 -179°; C5-C6-C7-O8 -179°; C6-C7-C9-C10 180°; C7-C9-C10-O11 98°, 0.01
3: C1-O2-C3-O4 0°; O2-C3-C5-C6 1°; C5-C6-C7-O8 -179°; C6-C7-C9-C10 179°; C7-C9-C10-O11 98°, 0.33
4: C1-O2-C3-O4 0°; O2-C3-C5-C6 178°; C5-C6-C7-O8 177°; C6-C7-C9-C10 79°; C7-C9-C10-O11 -17°, 0.36
5: C1-O2-C3-O4 0°; O2-C3-C5-C6 1°; C5-C6-C7-O8 -173°; C6-C7-C9-C10 67°; C7-C9-C10-O11 21°, 0.45